Conformers, calculated (gas phase, atoms numbered as in the SMILES, hydrogens last, ±0.1 kcal/mol)

CP(C)NC(=S)Nc1ccco1:

| conformer | shape | ΔE (kcal/mol) |
| --- | --- | --- |
| 1 | C1-P2-N4-C5 128°; P2-N4-C5-S6 -179°; N4-C5-N7-C8 -180°; C5-N7-C8-C9 1° | 0.00 |
| 2 | C1-P2-N4-C5 -177°; P2-N4-C5-S6 -5°; N4-C5-N7-C8 -5°; C5-N7-C8-C9 -44° | 1.14 |
| 3 | C1-P2-N4-C5 -175°; P2-N4-C5-S6 -7°; N4-C5-N7-C8 -19°; C5-N7-C8-C9 -121° | 1.18 |

NC(=O)[C@@H]1CC[C@H](CO)[C@@H](C2CC2)C1:

| conformer | shape | ΔE (kcal/mol) |
| --- | --- | --- |
| 1 | H15-N1-C2-O3 178°; N1-C2-C4-C5 -116°; C6-C7-C8-O9 61°; C7-C8-O9-H25 -174°; C7-C10-C11-C12 -83°; C2 on C4 equatorial; C8 on C7 axial; C11 on C10 axial | 0.00 |
| 2 | H15-N1-C2-O3 4°; N1-C2-C4-C5 -129°; C6-C7-C8-O9 61°; C7-C8-O9-H25 -77°; C7-C10-C11-C12 -83°; C2 on C4 equatorial; C8 on C7 axial; C11 on C10 axial | 0.41 |
| 3 | H15-N1-C2-O3 170°; N1-C2-C4-C5 -148°; C6-C7-C8-O9 -72°; C7-C8-O9-H25 70°; C7-C10-C11-C12 -85°; C2 on C4 equatorial; C8 on C7 axial; C11 on C10 axial | 2.18 |
| 4 | H15-N1-C2-O3 -172°; N1-C2-C4-C5 62°; C6-C7-C8-O9 63°; C7-C8-O9-H25 -67°; C7-C10-C11-C12 -82°; C2 on C4 equatorial; C8 on C7 axial; C11 on C10 axial | 2.26 |
| 5 | H15-N1-C2-O3 174°; N1-C2-C4-C5 -155°; C6-C7-C8-O9 174°; C7-C8-O9-H25 -65°; C7-C10-C11-C12 -85° | 3.36 |

NC(=O)[C@@H]1CC[C@H](CO)[C@H](C2CC2)C1:

| conformer | shape | ΔE (kcal/mol) |
| --- | --- | --- |
| 1 | H15-N1-C2-O3 0°; N1-C2-C4-C5 -112°; C6-C7-C8-O9 57°; C7-C8-O9-H25 64°; C7-C10-C11-C12 145°; C2 on C4 equatorial; C8 on C7 axial; C11 on C10 equatorial | 0.00 |
| 2 | H15-N1-C2-O3 -179°; N1-C2-C4-C5 -122°; C6-C7-C8-O9 58°; C7-C8-O9-H25 -75°; C7-C10-C11-C12 146°; C2 on C4 equatorial; C8 on C7 axial; C11 on C10 equatorial | 0.14 |
| 3 | H15-N1-C2-O3 169°; N1-C2-C4-C5 -174°; C6-C7-C8-O9 67°; C7-C8-O9-H25 -71°; C7-C10-C11-C12 92°; C2 on C4 axial; C8 on C7 equatorial; C11 on C10 axial | 0.48 |
| 4 | H15-N1-C2-O3 6°; N1-C2-C4-C5 65°; C6-C7-C8-O9 150°; C7-C8-O9-H25 45°; C7-C10-C11-C12 144°; C2 on C4 equatorial; C8 on C7 axial; C11 on C10 equatorial | 1.64 |

CC/C=C/N(C)CC:

| conformer | shape | ΔE (kcal/mol) |
| --- | --- | --- |
| 1 | C1-C2-C3-C4 -124°; C3-C4-N5-C6 -8°; C4-N5-C7-C8 73° | 0.00 |
| 2 | C1-C2-C3-C4 -111°; C3-C4-N5-C6 8°; C4-N5-C7-C8 -74° | 0.04 |
| 3 | C1-C2-C3-C4 -4°; C3-C4-N5-C6 -8°; C4-N5-C7-C8 73° | 0.55 |
| 4 | C1-C2-C3-C4 -113°; C3-C4-N5-C6 153°; C4-N5-C7-C8 74° | 1.08 |
| 5 | C1-C2-C3-C4 5°; C3-C4-N5-C6 153°; C4-N5-C7-C8 73° | 1.67 |